## Isomers (computed, isolated molecules, 298.15 K, ±0.01 eV)

### C18H20N2O3

isomer: enthalpy above the lowest of these (eV)
C(#C[C@@H]1CC[C@@H](C#C[C@@H]2NCCCO2)O1)[C@@H]1Cc2ncoc2C1: 0.100
C(#C[C@@H]1CC[C@H](C#C[C@@H]2NCCCO2)O1)[C@@H]1Cc2ncoc2C1: 0.085
C(#C[C@@H]1CC[C@@H](C#C[C@H]2NCCCO2)O1)[C@@H]1Cc2ncoc2C1: 0.081
C(#C[C@@H]1CC[C@@H](C#C[C@H]2NCCCO2)O1)[C@H]1Cc2ncoc2C1: 0.000

### C11H13NO

C=C(/C=C\c1ccc(N)cc1)CO: 0.194
C=C(/C=C/c1ccc(N)cc1)CO: 0.000

### C9H16SSi

C[Si](C)(C)[C@H]1C=C[C@H](S)C=C1: 0.027
C[Si](C)(C)[C@H]1C=C[C@@H](S)C=C1: 0.000

### C3H6F2N2

N[N@@]1C[C@@H]1C(F)F: 2.222
C/N=N/CC(F)F: 1.546
N[C@@H]1N[C@H]1C(F)F: 1.237
N=C(N)CC(F)F: 0.000

### C6H8BNO5

CC(=O)[C@@H]1C(=O)NC(=O)[C@@H]1B(O)O: 0.021
CC(=O)[C@@H]1C(=O)NC(=O)[C@H]1B(O)O: 0.000

### C6H7N3O3

OCO/N=C\c1ccnnc1O: 0.052
OCO/N=C/c1ccnnc1O: 0.000

### C12H12O3

COC(=O)c1cccc(/C=C\CC=O)c1: 0.054
COC(=O)c1cccc(/C=C/CC=O)c1: 0.000

### C7H10N4O2S2

O/N=C/c1[nH]c(S)nc1O[C@@H]1NCCS1: 0.085
O/N=C\c1[nH]c(S)nc1O[C@@H]1NCCS1: 0.000